Computed reaction enthalpies from bond strengths (isolated molecules, 298.15 K, bond dissociation enthalpies in kJ/mol, ±2 kJ/mol):

CSc1cc(OC(C)=O)oc1N + Cl -> CSc1cc(OC(=O)CCl)oc1N + [H][H]
Broken: C-H in CSc1cc(OC(C)=O)oc1N 409.7, Cl-H in Cl 431.1
Formed: C-Cl in CSc1cc(OC(=O)CCl)oc1N 313.5, H-H in [H][H] 435.4
ΔH = 840.8 - 748.9 = 91.9 kJ/mol

CSc1ccoc1C(F)(F)F + [H][H] -> CSc1ccoc1 + FC(F)F
Broken: C-C in CSc1ccoc1C(F)(F)F 477.4, H-H in [H][H] 435.4
Formed: C-H in CSc1ccoc1 505.1, C-H in FC(F)F 446.1
ΔH = 912.8 - 951.2 = -38.4 kJ/mol

CSc1oc(C(C)C)cc1CN + ClCl -> NCCl + CSc1oc(C(C)C)cc1Cl
Broken: C-C in CSc1oc(C(C)C)cc1CN 431.8, Cl-Cl in ClCl 242.0
Formed: C-Cl in NCCl 342.8, C-Cl in CSc1oc(C(C)C)cc1Cl 423.0
ΔH = 673.8 - 765.8 = -92.0 kJ/mol

CSc1oc(Cc2ccccc2)cc1NC(C)=O + ClCl -> Cl + CC(=O)Nc1cc(Cc2ccccc2)oc1SCCl
Broken: H-C in CSc1oc(Cc2ccccc2)cc1NC(C)=O 402.7, Cl-Cl in ClCl 242.0
Formed: H-Cl in Cl 431.1, C-Cl in CC(=O)Nc1cc(Cc2ccccc2)oc1SCCl 329.4
ΔH = 644.7 - 760.5 = -115.8 kJ/mol